# Vibrations, computed (isolated molecules, harmonic)

## CC(=O)NCC(=O)NCOc1ccccc1, C11H14N2O3

Harmonic vibrations (cm^-1): 17, 37, 46, 58, 75, 100, 107, 128, 197, 224, 239, 270, 333, 362, 411, 422, 435, 467, 513, 529, 582, 604, 627, 634, 641, 707, 724, 767, 794, 801, 849, 862, 917, 923, 986, 998, 1000, 1015, 1031, 1045, 1063, 1077, 1102, 1110, 1129, 1165, 1170, 1203, 1239, 1265, 1308, 1314, 1321, 1347, 1367, 1385, 1410, 1432, 1471, 1480, 1492, 1494, 1524, 1536, 1561, 1593, 1640, 1652, 1724, 1753, 3061, 3077, 3083, 3141, 3148, 3150, 3158, 3183, 3190, 3203, 3209, 3212, 3509, 3664
Zero-point energy: 644.7 kJ/mol
Entropy at 298.15 K (vibrations below 60 cm^-1 counted as 60): 528.4 J/(mol K)
Rotational constants (GHz): 1.167, 0.246, 0.230

## NCO[SiH2]Cc1ccccc1, C8H13NOSi

Harmonic vibrations (cm^-1): 14, 25, 56, 75, 103, 188, 213, 284, 337, 367, 410, 420, 488, 500, 609, 629, 671, 710, 734, 764, 780, 812, 836, 858, 881, 920, 937, 950, 964, 986, 1003, 1018, 1050, 1055, 1079, 1134, 1171, 1173, 1181, 1200, 1241, 1270, 1328, 1362, 1402, 1429, 1451, 1487, 1529, 1531, 1629, 1651, 1678, 2215, 2257, 3036, 3044, 3093, 3106, 3169, 3172, 3186, 3194, 3207, 3523, 3611
Zero-point energy: 516.7 kJ/mol
Entropy at 298.15 K (vibrations below 60 cm^-1 counted as 60): 453.9 J/(mol K)
Rotational constants (GHz): 1.301, 0.691, 0.543

## NC(=O)CC[C@@H](Cl)C1CCC1, C8H14ClNO

Harmonic vibrations (cm^-1): 22, 45, 80, 86, 100, 136, 148, 174, 215, 279, 343, 368, 450, 478, 535, 609, 643, 673, 702, 788, 797, 808, 892, 913, 939, 964, 990, 1002, 1038, 1077, 1091, 1110, 1130, 1176, 1188, 1207, 1225, 1258, 1259, 1264, 1268, 1288, 1289, 1314, 1325, 1381, 1411, 1432, 1475, 1482, 1490, 1491, 1517, 1628, 1764, 3037, 3046, 3051, 3054, 3059, 3070, 3072, 3090, 3108, 3120, 3127, 3138, 3612, 3755
Zero-point energy: 562.8 kJ/mol
Entropy at 298.15 K (vibrations below 60 cm^-1 counted as 60): 470.3 J/(mol K)
Rotational constants (GHz): 1.602, 0.451, 0.361

## C=C[C@@H]1CCC=C1c1ccc(F)cc1, C13H13F

Harmonic vibrations (cm^-1): 46, 66, 80, 106, 131, 185, 256, 289, 308, 334, 379, 408, 423, 484, 509, 565, 599, 638, 644, 687, 732, 807, 825, 830, 838, 855, 880, 928, 933, 951, 958, 976, 986, 1016, 1022, 1033, 1050, 1080, 1113, 1148, 1178, 1198, 1226, 1262, 1265, 1290, 1299, 1309, 1319, 1321, 1328, 1344, 1361, 1441, 1461, 1488, 1505, 1551, 1633, 1655, 1675, 1691, 2999, 3022, 3048, 3080, 3113, 3135, 3143, 3188, 3191, 3200, 3215, 3216, 3234
Zero-point energy: 584.3 kJ/mol
Entropy at 298.15 K (vibrations below 60 cm^-1 counted as 60): 458.9 J/(mol K)
Rotational constants (GHz): 1.350, 0.405, 0.329

## CC[C@@H](/C=N/c1nnno1)O[C@@H]1CN[C@H](OC)C1, C10H17N5O3

Harmonic vibrations (cm^-1): 11, 21, 25, 37, 64, 86, 100, 110, 128, 147, 175, 205, 222, 261, 286, 304, 318, 351, 407, 422, 447, 469, 496, 516, 602, 648, 686, 732, 743, 765, 784, 800, 811, 861, 893, 908, 973, 982, 993, 1003, 1008, 1020, 1030, 1051, 1090, 1104, 1113, 1121, 1135, 1144, 1158, 1167, 1187, 1188, 1211, 1240, 1252, 1281, 1298, 1317, 1325, 1334, 1347, 1365, 1378, 1386, 1393, 1413, 1420, 1425, 1429, 1462, 1479, 1482, 1485, 1503, 1512, 1516, 1517, 1521, 1556, 1703, 2997, 3006, 3014, 3027, 3036, 3045, 3054, 3054, 3081, 3085, 3096, 3100, 3120, 3136, 3139, 3141, 3555
Zero-point energy: 756.9 kJ/mol
Entropy at 298.15 K (vibrations below 60 cm^-1 counted as 60): 576.1 J/(mol K)
Rotational constants (GHz): 0.814, 0.173, 0.155

## CC[C@@H](/C=N/c1nnno1)O[C@H]1CN[C@@H](OC)C1, C10H17N5O3

Harmonic vibrations (cm^-1): 10, 21, 31, 35, 62, 81, 98, 109, 128, 140, 170, 212, 223, 262, 281, 287, 315, 340, 397, 421, 456, 479, 517, 546, 587, 665, 686, 719, 734, 766, 772, 790, 800, 836, 893, 904, 937, 992, 993, 1005, 1010, 1024, 1030, 1051, 1070, 1106, 1112, 1117, 1129, 1141, 1148, 1166, 1185, 1187, 1205, 1253, 1257, 1297, 1298, 1312, 1324, 1339, 1348, 1367, 1377, 1383, 1397, 1412, 1420, 1425, 1429, 1454, 1476, 1484, 1486, 1496, 1509, 1512, 1517, 1525, 1556, 1700, 2980, 3004, 3015, 3038, 3046, 3054, 3062, 3071, 3083, 3089, 3097, 3121, 3128, 3131, 3136, 3148, 3544
Zero-point energy: 756.5 kJ/mol
Entropy at 298.15 K (vibrations below 60 cm^-1 counted as 60): 578.7 J/(mol K)
Rotational constants (GHz): 0.735, 0.172, 0.152